Heats of reaction (computed, isolated molecules, 298.15 K, ±3 kJ/mol)

reaction: type | heat of reaction (kJ/mol)
CC(=O)NCOC(=O)C(N)Cl + O (water) = CC(=O)NCO + NC(Cl)C(=O)O: hydrolysis of the C(=O)-O bond | 14.0
CC(=O)NCOC(=O)C(N)Cl + O (water) = CC(=O)O (acetic acid) + NCOC(=O)C(N)Cl: hydrolysis of the C(=O)-N bond | 16.0
CC(=O)NCOC(=O)C(N)Cl + C (methane) = CC (ethane) + NC(Cl)C(=O)OCNC=O: exchange of groups with methane | 39.9
CC(=O)NCOC(=O)C(N)Cl + ClCl (chlorine) = NC(Cl)C(=O)OCNC(=O)CCl + Cl (hydrogen chloride): chlorination of a saturated carbon | -108.4